# Calculated bonds broken and formed (gas phase, 298.15 K, bond dissociation enthalpies in kcal/mol, ±0.5 kcal/mol)

C=CC(C)(O)O + N (ammonia) -> NO (hydroxylamine) + C=CC(C)O
Broken: O-C in C=CC(C)(O)O 83.6, N-H in N (ammonia) 107.2
Formed: O-N in NO (hydroxylamine) 63.6, C-H in C=CC(C)O 78.5
ΔH = 190.8 - 142.1 = 48.7 kcal/mol

C=CC(O)(O)CCF + Cl (hydrogen chloride) -> FCCl + C=CC(C)(O)O
Broken: C-C in C=CC(O)(O)CCF 94.5, Cl-H in Cl (hydrogen chloride) 103.0
Formed: C-Cl in FCCl 84.9, C-H in C=CC(C)(O)O 103.2
ΔH = 197.5 - 188.1 = 9.4 kcal/mol

C=CC(O)(O)CCl + C (methane) -> C=CC(O)(CCl)OC + [H][H] (hydrogen)
Broken: O-H in C=CC(O)(O)CCl 109.3, C-H in C (methane) 104.7
Formed: O-C in C=CC(O)(CCl)OC 86.2, H-H in [H][H] (hydrogen) 104.1
ΔH = 214.0 - 190.3 = 23.7 kcal/mol

CC#CC(O)(O)CSC + F (hydrogen fluoride) -> CSCF + CC#CC(O)O
Broken: C-C in CC#CC(O)(O)CSC 74.9, F-H in F (hydrogen fluoride) 136.3
Formed: C-F in CSCF 104.7, C-H in CC#CC(O)O 87.3
ΔH = 211.2 - 192.0 = 19.2 kcal/mol

CC(=O)C(C)(O)O + S (hydrogen sulfide) -> CC(O)(O)S + CC=O (acetaldehyde)
Broken: C-C in CC(=O)C(C)(O)O 81.1, S-H in S (hydrogen sulfide) 90.9
Formed: C-S in CC(O)(O)S 71.5, C-H in CC=O (acetaldehyde) 89.1
ΔH = 172.0 - 160.6 = 11.4 kcal/mol